**Conformers of COC(=O)[C@@]12CCCC[C@@H]1CCCN2 (computed, gas phase, atoms numbered as in the SMILES, hydrogens last, from a machine-learned potential, ±0.4 kJ/mol)**

conformer  shape                              relative energy (kJ/mol)
1          C1-O2-C3-O4 1°; O2-C3-C5-C6 82°    0.0
2          C1-O2-C3-O4 -1°; O2-C3-C5-C6 -79°  0.0
3          C1-O2-C3-O4 0°; O2-C3-C5-C6 88°    2.6
4          C1-O2-C3-O4 0°; O2-C3-C5-C6 57°    5.3